**Bond dissociation enthalpies, computed (isolated molecules, 298.15 K, machine-learned potential, ±1.6 kJ/mol)**

CPCCCO:

bond,radicals formed,bond dissociation enthalpy (kJ/mol)
C-P,C[PH] + [CH2]CCO,301.0
C-P,[CH3] + OCCC[PH],306.9
P-H,C[P]CCCO + [H],337.2
C-C,[CH2]PC + [CH2]CO,354.7
C-C,[CH2]CPC + [CH2]O,354.7
C-H,CP[CH]CCO + [H],394.9
C-H,CPCC[CH]O + [H],395.4
C-O,[CH2]CCPC + [OH],396.6
C-H,CPC[CH]CO + [H],409.0
C-H,[CH2]PCCCO + [H],410.2
O-H,CPCCC[O] + [H],440.8

CPCF:

bond,radicals formed,bond dissociation enthalpy (kJ/mol)
C-P,C[PH] + [CH2]F,299.4
C-P,[CH3] + FC[PH],312.5
P-H,C[P]CF + [H],343.8
C-H,CP[CH]F + [H],404.0
C-H,[CH2]PCF + [H],414.0
C-F,[CH2]PC + [F],441.3

CPCN:

bond,radicals formed,bond dissociation enthalpy (kJ/mol)
C-P,C[PH] + [CH2]N,266.0
C-P,[CH3] + NC[PH],307.7
C-N,[CH2]PC + [NH2],333.7
P-H,C[P]CN + [H],338.1
C-H,CP[CH]N + [H],366.3
N-H,CPC[NH] + [H],405.8
C-H,[CH2]PCN + [H],410.5